Conformers, computed (isolated molecules, atoms numbered as in the SMILES, hydrogens last, machine-learned potential, ±0.4 kJ/mol)

CC(=O)[C@@H]1C=C[C@@H](C=O)C=C1

conformer	shape	relative energy (kJ/mol)
1	C1-C2-C4-C5 48°; C6-C7-C8-O9 -118°	0.0
2	C1-C2-C4-C5 -71°; C6-C7-C8-O9 -6°	5.3
3	C1-C2-C4-C5 -77°; C6-C7-C8-O9 134°	6.8

CC(C)(C)[C@H](CC(F)(F)F)c1nc(OC(=O)[C@H]2CCCSC2)c[nH]1

conformer	shape	relative energy (kJ/mol)
1	C1-C2-C5-C6 175°; C2-C5-C6-C7 162°; C5-C6-C7-F8 -59°; C2-C5-C11-N12 -100°; N12-C13-O14-C15 -179°; C15 on C17 equatorial	0.0
2	C1-C2-C5-C6 -68°; C2-C5-C6-C7 163°; C5-C6-C7-F8 63°; C2-C5-C11-N12 -101°; N12-C13-O14-C15 179°; C15 on C17 equatorial	1.7
3	C1-C2-C5-C6 55°; C2-C5-C6-C7 163°; C5-C6-C7-F8 64°; C2-C5-C11-N12 -99°; N12-C13-O14-C15 -86°; C15 on C17 equatorial	7.4
4	C1-C2-C5-C6 76°; C2-C5-C6-C7 -58°; C5-C6-C7-F8 -45°; C2-C5-C11-N12 -106°; N12-C13-O14-C15 -180°; C15 on C17 equatorial	11.0
5	C1-C2-C5-C6 51°; C2-C5-C6-C7 156°; C5-C6-C7-F8 59°; C2-C5-C11-N12 72°; N12-C13-O14-C15 -78°	12.2

CC(C)(C)[C@H](CC(F)(F)F)c1nc(OC(=O)[C@@H]2CCCSC2)c[nH]1

conformer	shape	relative energy (kJ/mol)
1	C1-C2-C5-C6 172°; C2-C5-C6-C7 154°; C5-C6-C7-F8 57°; C2-C5-C11-N12 78°; N12-C13-O14-C15 -175°; C15 on C17 equatorial	0.0
2	C1-C2-C5-C6 49°; C2-C5-C6-C7 156°; C5-C6-C7-F8 179°; C2-C5-C11-N12 72°; N12-C13-O14-C15 -75°; C15 on C17 equatorial	12.1
3	C1-C2-C5-C6 -80°; C2-C5-C6-C7 69°; C5-C6-C7-F8 159°; C2-C5-C11-N12 77°; N12-C13-O14-C15 -179°; C15 on C17 equatorial	16.0
4	C1-C2-C5-C6 -81°; C2-C5-C6-C7 69°; C5-C6-C7-F8 159°; C2-C5-C11-N12 76°; N12-C13-O14-C15 178°; C15 on C17 equatorial	16.2
5	C1-C2-C5-C6 42°; C2-C5-C6-C7 68°; C5-C6-C7-F8 -82°; C2-C5-C11-N12 -106°; N12-C13-O14-C15 180°; C15 on C17 equatorial	24.5

C=Cc1cccc(C(=O)NCC(C)=O)c1

conformer	shape	relative energy (kJ/mol)
1	C1-C2-C3-C4 -170°; C6-C7-C8-O9 166°; C7-C8-N10-C11 -176°; C8-N10-C11-C12 171°; N10-C11-C12-C13 178°	0.0
2	C1-C2-C3-C4 10°; C6-C7-C8-O9 164°; C7-C8-N10-C11 -176°; C8-N10-C11-C12 172°; N10-C11-C12-C13 178°	0.1
3	C1-C2-C3-C4 -172°; C6-C7-C8-O9 17°; C7-C8-N10-C11 176°; C8-N10-C11-C12 -171°; N10-C11-C12-C13 -178°	0.5
4	C1-C2-C3-C4 -167°; C6-C7-C8-O9 161°; C7-C8-N10-C11 -170°; C8-N10-C11-C12 82°; N10-C11-C12-C13 -165°	6.6
5	C1-C2-C3-C4 -10°; C6-C7-C8-O9 -158°; C7-C8-N10-C11 170°; C8-N10-C11-C12 -84°; N10-C11-C12-C13 167°	6.7

O=C(NCCO)c1cccc(F)c1

conformer	shape	relative energy (kJ/mol)
1	O1-C2-N3-C4 4°; C2-N3-C4-C5 -69°; N3-C4-C5-O6 83°; C4-C5-O6-H19 -39°; O1-C2-C7-C8 24°; hydrogen bond O6-H···O1 1.86 Å	0.0
2	O1-C2-N3-C4 6°; C2-N3-C4-C5 -68°; N3-C4-C5-O6 87°; C4-C5-O6-H19 -44°; O1-C2-C7-C8 155°; hydrogen bond O6-H···O1 1.87 Å	0.1
3	O1-C2-N3-C4 -2°; C2-N3-C4-C5 145°; N3-C4-C5-O6 58°; C4-C5-O6-H19 -178°; O1-C2-C7-C8 -159°	2.6
4	O1-C2-N3-C4 8°; C2-N3-C4-C5 91°; N3-C4-C5-O6 62°; C4-C5-O6-H19 -172°; O1-C2-C7-C8 -158°	3.2
5	O1-C2-N3-C4 6°; C2-N3-C4-C5 -167°; N3-C4-C5-O6 -55°; C4-C5-O6-H19 -72°; O1-C2-C7-C8 161°	3.6

C=CO[C@H](/C=C/c1ccc(C)cc1)CC#N

conformer	shape	relative energy (kJ/mol)
1	C1-C2-O3-C4 7°; C2-O3-C4-C5 -81°; O3-C4-C5-C6 -6°; C5-C6-C7-C8 17°; O3-C4-C14-C15 -179°	0.0
2	C1-C2-O3-C4 9°; C2-O3-C4-C5 -82°; O3-C4-C5-C6 -6°; C5-C6-C7-C8 -168°; O3-C4-C14-C15 -65°	2.3
3	C1-C2-O3-C4 1°; C2-O3-C4-C5 -161°; O3-C4-C5-C6 134°; C5-C6-C7-C8 -10°; O3-C4-C14-C15 -170°	2.7
4	C1-C2-O3-C4 -180°; C2-O3-C4-C5 -66°; O3-C4-C5-C6 124°; C5-C6-C7-C8 -3°; O3-C4-C14-C15 67°	4.8
5	C1-C2-O3-C4 0°; C2-O3-C4-C5 -156°; O3-C4-C5-C6 -130°; C5-C6-C7-C8 -15°; O3-C4-C14-C15 -166°	5.7